Computed geometry and vibrations (isolated molecules, Å, at the energy minimum):

O=C(c1nnn[nH]1)[C@@H]1CC[C@@H]2NCCC[C@@H]21, C10H15N5O

31
O=C(c1nnn[nH]1)[C@@H]1CC[C@@H]2NCCC[C@@H]21 C10H15N5O
N -1.593 0.305 2.375
C 1.624 -0.297 -1.353
H -0.192 1.521 0.084
C -2.526 -0.049 0.084
N 1.851 0.767 -3.583
H 1.947 -0.068 -4.136
H -3.572 -0.158 1.980
H 0.350 0.986 2.359
C 1.361 -0.018 0.094
C 1.542 -1.237 1.017
H 2.022 0.802 0.387
H -1.858 1.278 2.456
C 1.693 0.881 -2.257
H -2.446 -1.468 1.692
H 1.466 -2.154 0.437
H 2.532 -1.225 1.468
C 0.425 -1.137 2.073
O 1.745 -1.398 -1.852
H -1.072 -0.088 -1.519
N 1.732 2.820 -3.140
H 0.795 -1.220 3.093
N 1.616 2.160 -1.959
C -0.240 0.225 1.842
H -0.922 -1.406 -0.374
H -0.307 -1.932 1.936
C -0.089 0.463 0.328
N 1.874 1.988 -4.122
C -2.591 -0.392 1.568
H -2.764 1.010 -0.055
C -1.130 -0.335 -0.456
H -3.274 -0.624 -0.466

Vibrational wavenumbers, cm⁻¹: 29, 47, 57, 106, 122, 153, 189, 199, 260, 297, 325, 344, 399, 429, 471, 510, 585, 601, 631, 646, 695, 743, 756, 777, 792, 808, 835, 878, 888, 911, 930, 957, 998, 1003, 1028, 1046, 1055, 1064, 1068, 1080, 1091, 1106, 1136, 1152, 1183, 1190, 1215, 1222, 1245, 1260, 1279, 1286, 1298, 1312, 1321, 1338, 1352, 1357, 1377, 1389, 1404, 1407, 1422, 1463, 1485, 1492, 1496, 1504, 1507, 1523, 1563, 1744, 3018, 3021, 3035, 3038, 3051, 3057, 3071, 3073, 3078, 3080, 3095, 3112, 3130, 3526, 3653
Zero-point energy: 687.1 kJ/mol
Entropy at 298.15 K (vibrations below 60 cm^-1 counted as 60): 483.4 J/(mol K)
Rotational constants (GHz): 1.067, 0.332, 0.300

O=C(c1nnn[nH]1)[C@@H]1CC[C@H]2NCCC[C@@H]21, C10H15N5O

31
O=C(c1nnn[nH]1)[C@@H]1CC[C@H]2NCCC[C@@H]21 C10H15N5O
H -3.449 2.078 -0.073
H -1.641 2.479 -1.735
H -0.393 0.366 -1.536
N -2.303 0.857 1.166
C -0.769 -0.723 2.388
C 0.032 0.570 0.567
H 0.696 1.701 -1.165
C 2.191 -0.939 -1.468
C -2.615 1.384 -0.163
H 0.242 1.388 1.263
C -1.229 -0.115 1.076
C 1.251 -1.385 -0.408
C -1.399 2.096 -0.743
H 2.089 -0.024 0.956
N 2.319 -1.581 -2.637
H 1.844 -2.408 -2.957
N 3.012 0.089 -1.471
N 3.642 0.054 -2.673
O 0.627 -2.409 -0.604
C 0.626 -1.285 2.047
H -1.440 -1.490 2.770
H -1.159 2.951 -0.108
H -3.128 0.427 1.564
C -0.187 1.165 -0.814
N 3.229 -0.949 -3.381
H -2.918 0.583 -0.856
H 0.561 -2.345 1.810
H -0.702 0.073 3.131
H 1.321 -1.171 2.876
H -1.477 -0.930 0.373
C 1.125 -0.506 0.803

Vibrational wavenumbers, cm⁻¹: 36, 48, 59, 114, 138, 160, 197, 217, 276, 307, 342, 347, 374, 431, 490, 498, 520, 579, 629, 657, 699, 716, 743, 798, 814, 832, 868, 887, 902, 924, 932, 979, 993, 1002, 1012, 1046, 1068, 1074, 1087, 1092, 1118, 1124, 1142, 1156, 1173, 1181, 1215, 1224, 1239, 1244, 1272, 1293, 1310, 1320, 1335, 1338, 1347, 1364, 1376, 1384, 1398, 1421, 1430, 1464, 1480, 1487, 1491, 1497, 1510, 1513, 1563, 1742, 2916, 2939, 3005, 3031, 3043, 3052, 3076, 3086, 3089, 3095, 3096, 3104, 3129, 3520, 3651
Zero-point energy: 687.1 kJ/mol
Entropy at 298.15 K (vibrations below 60 cm^-1 counted as 60): 479.9 J/(mol K)
Rotational constants (GHz): 0.984, 0.366, 0.307

O=C(c1nnn[nH]1)[C@@H]1CC[C@H]2NCCC[C@H]21, C10H15N5O

31
O=C(c1nnn[nH]1)[C@@H]1CC[C@H]2NCCC[C@H]21 C10H15N5O
H 0.603 -2.629 0.687
C 0.272 1.650 -0.053
N -2.428 0.224 -4.222
H 2.429 -0.433 2.325
H -1.042 -1.172 2.767
N 1.897 -0.100 1.532
C -0.262 -2.014 0.920
H 2.353 1.971 1.738
H -1.146 -2.646 0.914
C -0.377 -0.885 -0.128
C -0.311 0.446 0.680
H 2.179 2.441 -0.670
C 2.468 1.142 1.021
H 1.973 0.732 -1.021
N -1.150 0.432 -4.190
H 0.364 0.792 2.714
C 1.773 1.507 -0.280
H 0.452 -0.912 -0.832
O -2.721 -1.327 -0.466
H -3.694 -0.552 -2.799
C -1.644 -0.392 -2.287
H -1.324 0.681 1.021
H 3.534 0.990 0.858
C -1.658 -0.927 -0.901
H -0.239 1.812 -1.003
N -0.629 0.057 -2.995
C 0.499 0.047 1.916
H 0.091 2.537 0.562
N -2.751 -0.292 -3.035
H 0.565 -1.871 2.954
C -0.079 -1.311 2.275

Vibrational wavenumbers, cm⁻¹: 22, 43, 61, 131, 144, 158, 182, 218, 292, 301, 313, 332, 377, 423, 486, 504, 587, 632, 644, 671, 681, 744, 758, 779, 813, 843, 855, 883, 887, 931, 935, 954, 997, 1004, 1019, 1032, 1062, 1068, 1075, 1091, 1096, 1098, 1141, 1144, 1163, 1184, 1208, 1226, 1244, 1246, 1277, 1292, 1316, 1327, 1332, 1342, 1357, 1366, 1370, 1384, 1397, 1407, 1415, 1462, 1477, 1488, 1491, 1496, 1505, 1511, 1562, 1740, 2933, 2954, 3021, 3034, 3050, 3052, 3081, 3087, 3088, 3098, 3098, 3108, 3135, 3528, 3653
Zero-point energy: 687.4 kJ/mol
Entropy at 298.15 K (vibrations below 60 cm^-1 counted as 60): 478.6 J/(mol K)
Rotational constants (GHz): 1.003, 0.377, 0.299

O=C(c1nnn[nH]1)[C@@H]1CCCC[C@H]1[N+](=O)[O-], C8H11N5O3

27
O=C(c1nnn[nH]1)[C@@H]1CCCC[C@H]1[N+](=O)[O-] C8H11N5O3
N -0.881 3.807 0.178
H 0.825 -1.470 -2.109
H -0.708 -1.136 1.589
H -0.877 0.299 -1.892
C 0.072 -2.751 -0.552
H 1.006 -2.891 1.403
C -0.775 -0.450 -1.108
H -1.429 4.036 0.991
H -0.899 -3.071 -0.165
H 0.565 -3.639 -0.947
N 0.162 4.107 -1.625
C 0.081 0.133 0.033
C -0.137 -1.722 -1.656
C 0.248 -0.908 1.119
O -1.293 1.395 1.552
N -0.533 4.726 -0.725
H 1.906 -1.927 0.230
H 1.054 0.412 -0.374
N 1.093 -0.375 2.249
O 1.712 0.664 2.073
O 1.119 -1.045 3.265
N 0.281 2.791 -1.322
H -1.775 -0.671 -0.724
H -0.764 -2.134 -2.446
C -0.580 1.374 0.570
C 0.904 -2.176 0.589
C -0.376 2.624 -0.195

Vibrational wavenumbers, cm⁻¹: 25, 54, 63, 78, 113, 136, 162, 187, 229, 268, 306, 317, 344, 363, 444, 487, 515, 557, 632, 673, 677, 742, 761, 766, 804, 826, 871, 894, 915, 934, 976, 998, 1009, 1060, 1070, 1070, 1089, 1092, 1116, 1131, 1148, 1174, 1244, 1247, 1265, 1279, 1309, 1330, 1334, 1364, 1372, 1377, 1383, 1394, 1413, 1435, 1468, 1493, 1494, 1501, 1511, 1569, 1610, 1753, 3028, 3030, 3038, 3041, 3082, 3093, 3096, 3102, 3105, 3118, 3650
Zero-point energy: 553.9 kJ/mol
Entropy at 298.15 K (vibrations below 60 cm^-1 counted as 60): 493.2 J/(mol K)
Rotational constants (GHz): 0.900, 0.372, 0.298

O=C(c1nnn[nH]1)c1ncnnc1S(=O)(=O)Nc1ccoc1, C9H6N8O4S

28
O=C(c1nnn[nH]1)c1ncnnc1S(=O)(=O)Nc1ccoc1 C9H6N8O4S
O -0.240 3.844 -0.427
C -0.825 1.779 0.590
N 0.399 -1.100 -1.184
C -1.306 0.571 0.073
N -2.530 0.195 1.963
H 2.382 4.070 -1.114
O -0.184 1.068 -2.163
C 0.736 -2.681 0.679
N 3.629 2.467 -0.788
C 0.113 2.736 -0.109
O 0.257 -3.891 1.063
H -2.413 1.654 3.393
H 1.516 -2.249 1.279
H -1.186 -5.180 0.338
O -1.883 -0.757 -2.090
N 3.389 1.293 -0.306
S -0.797 -0.051 -1.520
C -0.695 -4.242 0.160
C -2.067 1.358 2.413
C -0.827 -3.302 -0.804
N 2.078 1.170 0.028
H 1.224 -0.598 -0.864
N 2.466 3.126 -0.774
N -1.227 2.185 1.784
H -1.505 -3.305 -1.637
N -2.142 -0.200 0.756
C 0.114 -2.282 -0.460
C 1.523 2.323 -0.277

Vibrational wavenumbers, cm⁻¹: 29, 35, 45, 48, 58, 76, 112, 127, 142, 158, 193, 231, 242, 280, 299, 324, 332, 357, 379, 441, 460, 494, 571, 584, 608, 610, 638, 644, 664, 681, 686, 735, 740, 776, 778, 793, 809, 840, 872, 883, 922, 963, 981, 1005, 1010, 1037, 1048, 1072, 1085, 1102, 1107, 1119, 1170, 1206, 1219, 1252, 1258, 1287, 1303, 1315, 1377, 1384, 1434, 1445, 1476, 1494, 1537, 1547, 1561, 1575, 1650, 1766, 3219, 3281, 3283, 3301, 3472, 3643
Zero-point energy: 470.6 kJ/mol
Entropy at 298.15 K (vibrations below 60 cm^-1 counted as 60): 577.0 J/(mol K)
Rotational constants (GHz): 0.403, 0.234, 0.196

O=C(c1nnnc2ccncc12)C1CCCCC1, C13H14N4O

32
O=C(c1nnnc2ccncc12)C1CCCCC1 C13H14N4O
C 4.477 -1.866 1.894
C -1.277 0.456 -0.042
N 3.310 -2.561 1.818
H -1.670 1.931 -2.364
H -4.664 0.342 -0.700
C -1.742 0.846 -2.485
C 1.069 0.316 1.017
H -3.273 -0.662 -2.480
H 5.519 0.014 1.763
N 3.469 1.551 1.213
C -3.188 0.410 -2.276
C 4.578 -0.512 1.703
O -0.643 -1.197 1.582
C 2.185 -0.497 1.344
H -3.033 0.227 1.183
H -3.840 0.921 -2.985
H -1.416 0.616 -3.500
C -2.718 0.008 0.162
H -1.182 1.532 0.128
H -2.773 -1.077 0.046
C -0.341 -0.231 0.915
C 3.397 0.195 1.416
N 2.411 2.215 0.926
H 0.212 0.528 -1.621
C -3.640 0.685 -0.846
N 1.191 1.605 0.805
H -3.638 1.765 -0.671
H -0.813 -0.907 -1.647
C -0.811 0.175 -1.481
H 5.353 -2.459 2.116
H 1.287 -2.467 1.511
C 2.205 -1.901 1.557

Vibrational wavenumbers, cm⁻¹: 21, 38, 63, 97, 129, 163, 170, 219, 224, 247, 295, 348, 369, 385, 419, 438, 447, 473, 511, 520, 543, 591, 673, 686, 737, 786, 802, 810, 837, 841, 854, 859, 891, 901, 911, 923, 942, 962, 990, 1007, 1041, 1053, 1056, 1073, 1096, 1124, 1140, 1178, 1195, 1217, 1238, 1267, 1273, 1292, 1302, 1314, 1327, 1338, 1360, 1369, 1376, 1389, 1392, 1402, 1417, 1432, 1486, 1491, 1493, 1498, 1507, 1511, 1553, 1612, 1642, 1752, 3015, 3020, 3024, 3028, 3039, 3051, 3079, 3079, 3081, 3085, 3092, 3195, 3220, 3223
Zero-point energy: 679.2 kJ/mol
Entropy at 298.15 K (vibrations below 60 cm^-1 counted as 60): 503.8 J/(mol K)
Rotational constants (GHz): 0.979, 0.237, 0.213